# Computed geometry of C[C@H](NO)c1ncc(/C=N/O)o1, C6H9N3O3 (isolated molecules, Å, at the energy minimum)

Rotational constants (GHz): 2.043, 0.431, 0.425

21
C6H9N3O3
C 0.255 -1.750 0.534
C -1.056 2.698 -0.906
H 1.214 -3.344 -1.725
H -3.855 3.384 -1.562
N 1.542 0.355 0.153
O -0.650 0.391 -0.232
O 1.314 -2.439 -1.422
N -2.307 2.485 -1.061
N 1.321 -2.591 0.008
H 1.875 2.431 -0.345
O -2.940 3.660 -1.472
H -0.548 -1.276 2.479
C 0.242 -1.890 2.050
H 2.200 -2.156 0.278
H -0.685 -2.102 0.112
H 0.074 -2.929 2.324
C 0.438 -0.317 0.140
H -0.624 3.677 -1.090
C 1.168 1.627 -0.249
C -0.170 1.647 -0.480
H 1.193 -1.561 2.466